Enthalpies of isomers, calculated (isolated molecules, 298.15 K):

**C7H11NO2 (±0.8 kJ/mol)**

isomer: ΔH relative to the lowest isomer listed (kJ/mol)
- C=CC[C@H](C[C@@H]1CO1)N=O: 0
- C=CC[C@H](C[C@H]1CO1)N=O: 0

**C7H16O2 (±0.8 kJ/mol)**

- C[C@H](O)[C@@H](O)C(C)(C)C: 0
- C[C@H](O)[C@H](O)C(C)(C)C: 4

**C4H7NO2 (±0.7 kJ/mol)**

- CO/C=N/C(C)=O: 0
- CO/C=N\C(C)=O: 21

**C6H10O3S (±0.8 kJ/mol)**

- CS[C@H]1CO[C@@H](C(=O)O)C1: 3
- CS[C@H]1CO[C@H](C(=O)O)C1: 0

**C11H15N5O (±1.1 kJ/mol)**

- CC(=O)Nc1nnnc2c1CC[C@H]1NCC[C@H]21: 16
- CC(=O)Nc1nnnc2c1CC[C@H]1NCC[C@@H]21: 0

**C14H20 (±3 kJ/mol)**

- CC(C)CCc1cccc(C2CC2)c1: 48
- CCC/C=C/c1cccc(C(C)C)c1: 11
- C=Cc1cccc(CCC(C)(C)C)c1: 10
- CCc1cccc(/C=C/C(C)(C)C)c1: 0
- CC/C=C/c1cccc(C(C)(C)C)c1: 7
- CCc1cccc(/C=C/CC(C)C)c1: 7

**C5H10ClNO3 (±1.9 kJ/mol)**

- NCCOC(=O)OCCCl: 51
- CC(=O)NC[C@H](O)[C@@H](O)Cl: 0
- NC(=O)COCOCCCl: 87

**C14H22OSi (±1.1 kJ/mol)**

- C=C[C@@H](C[C@@H](C=C)[Si](C)(C)C)c1ccco1: 0
- C=C[C@H](C[C@@H](C=C)[Si](C)(C)C)c1ccco1: 2